Computed enthalpies of isomers (gas phase, 298.15 K)

**C8H8N2O6S (±3 kJ/mol)**

isomer: enthalpy above the lowest of these (kJ/mol)
O=C(O)CNS(=O)(=O)c1cccc([N+](=O)[O-])c1: 23.2
C[C@@H](S)Oc1ncc(O)c(C(=O)O)c1[N+](=O)[O-]: 21.9
CS(=O)(=O)N(C(=O)O)c1ccc([N+](=O)[O-])cc1: 5.7
O=C(O)c1cccc(S(=O)(=O)NC[N+](=O)[O-])c1: 0.0

**C11H20N2O3 (±1.1 kJ/mol)**

CC(=O)N[C@@H]1CCC[C@H](C(C)=O)CO[C@H]1N: 9.2
CC(=O)N[C@@H]1CCC[C@@H](C(C)=O)CO[C@H]1N: 10.6
CC(=O)N[C@@H]1CCC[C@H](C(C)=O)CO[C@@H]1N: 0.0
CC(=O)N[C@@H]1CCC[C@@H](C(C)=O)CO[C@@H]1N: 5.4